**Isomers, computed (isolated molecules, 298.15 K)**

C10H11NO (±0.2 kcal/mol):

isomer	ΔH relative to the lowest isomer listed (kcal/mol)
C/C=C/c1cccc(C(N)=O)c1	0.0
C/C=C\c1cccc(C(N)=O)c1	1.8

C12H22 (±0.5 kcal/mol):

isomer	ΔH relative to the lowest isomer listed (kcal/mol)
CC[C@H]1CCCC[C@H]2CCC[C@@H]21	0.0
C1CC[C@@H]2CCCCC[C@@H]2CC1	3.1
C=C[C@H]1CCC[C@@H](C(C)(C)C)C1	8.2
CC(C)[C@H]1CCCC[C@@H]1C1CC1	16.0
C1CCC(CCCC2CCC2)C1	21.3
CC(C)/C=C/[C@H]1C[C@@H]1C(C)(C)C	28.1

C8H13F3N2O (±0.2 kcal/mol):

isomer	ΔH relative to the lowest isomer listed (kcal/mol)
CC(=O)N[C@H]1CCC[C@H](C(F)(F)F)N1	0.0
CC(=O)N[C@H]1CCC[C@@H](C(F)(F)F)N1	0.0

C14H27N3O2 (±0.3 kcal/mol):

isomer	ΔH relative to the lowest isomer listed (kcal/mol)
CN[C@]1(C(=O)O)CCCC[C@H]2NCC[C@H](N(C)C)[C@H]21	0.0
CN[C@]1(C(=O)O)CCCC[C@H]2NCC[C@@H](N(C)C)[C@H]21	1.6
CN[C@]1(C(=O)O)CCCC[C@H]2NCC[C@H](N(C)C)[C@@H]21	4.7
CN[C@]1(C(=O)O)CCCC[C@@H]2NCC[C@@H](N(C)C)[C@H]21	5.2

C8H14F3NO (±0.6 kcal/mol):

isomer	ΔH relative to the lowest isomer listed (kcal/mol)
FC(F)(F)O[C@H]1CCCCNCC1	0.0
CN(C)[C@H]1CCC[C@@H](C(F)(F)F)O1	0.1
CN[C@@H]1[C@@H](C(F)(F)F)COC[C@H]1C	0.8
CCO[C@H]1C[C@H](C(F)(F)F)N(C)C1	6.0
CC(C)(C)[C@H]1NC[C@@H]1OC(F)(F)F	7.4
ON[C@H]1CC[C@H](CCC(F)(F)F)C1	19.8

C10H14F2N4O (±0.3 kcal/mol):

isomer	ΔH relative to the lowest isomer listed (kcal/mol)
CCC(F)(F)c1cc(N/C=N\O)cnc1NC	0.0
CCC(F)(F)c1cc(N/C=N/O)cnc1NC	4.0

C7H11NO2 (±0.2 kcal/mol):

isomer	ΔH relative to the lowest isomer listed (kcal/mol)
C=C[C@H]1C[C@@H](CN)OC1=O	0.0
C=C[C@H]1C[C@H](CN)OC1=O	0.2

C14H24N2 (±0.3 kcal/mol):

isomer	ΔH relative to the lowest isomer listed (kcal/mol)
CC(C)[C@H]1CNCC[C@H]2CCC[C@H](C#N)[C@@H]21	0.0
CC(C)[C@H]1CNCC[C@H]2CCC[C@@H](C#N)[C@@H]21	4.7
CC(C)[C@H]1CNCC[C@H]2CCC[C@@H](C#N)[C@H]21	5.7
CC(C)[C@H]1CNCC[C@H]2CCC[C@H](C#N)[C@H]21	8.1